**Computed electron affinities of radicals (isolated molecules, 298.15 K, machine-learned potential, ±1.9 kJ/mol)**

radical	anion	electron affinity (kJ/mol)
COC(=O)[CH]C=CF	COC(=O)[CH-]C=CF	172